Computed interaction energies of BCCC#C and CC(=O)O (acetic acid), C···H (gas phase, molecules kept rigid in the shapes that they have in contact, zero with the same shapes far apart, ±0.4 kJ/mol)

distance (Å): energy (kJ/mol)
1.86: -12
2.06: -25
2.26: -28
2.46: -27
2.66: -23
2.96: -18
3.26: -13
3.76: -8
4.26: -5
5.26: -2
6.26: -1
8.26: 0